Bonds broken and formed (calculated, gas phase, 298.15 K, bond dissociation enthalpies in kJ/mol, ±2 kJ/mol)

C#CN1CCOC([N+](=O)[O-])C1 + Cl (hydrogen chloride) → C#CN1CC(Cl)OC([N+](=O)[O-])C1 + [H][H] (hydrogen)
Broken: C-H in C#CN1CCOC([N+](=O)[O-])C1 414.9, Cl-H in Cl (hydrogen chloride) 431.1
Formed: C-Cl in C#CN1CC(Cl)OC([N+](=O)[O-])C1 341.0, H-H in [H][H] (hydrogen) 435.4
ΔH = 846.0 - 776.4 = 69.6 kJ/mol